## Computed heats of reaction (gas phase, 298.15 K, ±3 kJ/mol)

| reaction | type | reaction enthalpy (kJ/mol) | Gibbs energy of reaction (kJ/mol) |
| --- | --- | --- | --- |
| CSN1CCOC(C#N)C1 + ClCl (chlorine) ⇌ CSN1CCOC(C#N)C1Cl + Cl (hydrogen chloride) | chlorination of a saturated carbon | -131.4 | -130.1 |